# Enthalpies of isomers (calculated, isolated molecules, 298.15 K, ±1 kJ/mol)

## C6H13N3O2S

isomer	ΔH relative to the lowest isomer listed (kJ/mol)
CN(C)[C@]1(C(N)=O)CO[C@@H](N)S1	0.8
CN(C)[C@]1(C(N)=O)CO[C@H](N)S1	0.0

## C7H11Br

isomer	ΔH relative to the lowest isomer listed (kJ/mol)
BrC/C=C\C1CCC1	5.6
BrC/C=C/C1CCC1	0.0

## C14H16O2

isomer	ΔH relative to the lowest isomer listed (kJ/mol)
COC(=O)/C=C(\c1ccc(C)cc1)C1CC1	8.7
COC(=O)/C=C(/c1ccc(C)cc1)C1CC1	0.0

## C8H17NO2Si

isomer	ΔH relative to the lowest isomer listed (kJ/mol)
C[Si](C)(C)/C(O)=C\C(=O)CCN	30.9
C[Si](C)(C)/C(O)=C/C(=O)CCN	0.0

## C15H28N2S

isomer	ΔH relative to the lowest isomer listed (kJ/mol)
C1CCC[C@]23NCCC[C@H]2SCNCC[C@@H]3CC1	40.1
C1CCC[C@]23NCCC[C@H]2SCNCC[C@H]3CC1	13.1
C1CCC[C@]23NCCC[C@@H]2SCNCC[C@@H]3CC1	3.3
C1CCC[C@]23NCCC[C@@H]2SCNCC[C@H]3CC1	0.0

## C7H6O

isomer	ΔH relative to the lowest isomer listed (kJ/mol)
C#CC[C@H]1O[C@@H]1C#C	1.3
C#CC[C@H]1O[C@H]1C#C	0.0

## C2H6ClNO

isomer	ΔH relative to the lowest isomer listed (kJ/mol)
NCOCCl	72.5
OCNCCl	51.5
N[C@H](Cl)CO	30.8
NC[C@H](O)Cl	30.0
N[C@H](O)CCl	26.4
C[C@](N)(O)Cl	0.0

## C16H20BN3O4

isomer	ΔH relative to the lowest isomer listed (kJ/mol)
C#C[C@]12CC[C@@H](B(O)O/C=N/O)C[C@]1(/C=C/c1conc1N)CC2	65.0
C#C[C@]12CC[C@H](B(O)O/C=N\O)C[C@]1(/C=C/c1conc1N)CC2	36.6
C#C[C@]12CC[C@H](B(O)O/C=N\O)C[C@@]1(/C=C\c1conc1N)CC2	7.8
C#C[C@]12CC[C@H](B(O)O/C=N\O)C[C@@]1(/C=C/c1conc1N)CC2	0.0